Calculated bonds broken and formed (isolated molecules, 298.15 K, bond dissociation enthalpies in kJ/mol, ±2 kJ/mol)

CSc1ncc(CN)cn1 + C → CCN + CSc1ncccn1; broken C-C in CSc1ncc(CN)cn1 408.8, C-H in C 438.0; formed C-C in CCN 345.1, C-H in CSc1ncccn1 481.8; ΔH 846.8 - 826.9 = 19.9 kJ/mol

CSc1ncc(CO)cn1 + ClCl → Cl + CSc1ncc(C(O)Cl)cn1; broken H-C in CSc1ncc(CO)cn1 347.4, Cl-Cl in ClCl 242.0; formed H-Cl in Cl 431.1, C-Cl in CSc1ncc(C(O)Cl)cn1 294.0; ΔH 589.4 - 725.1 = -135.7 kJ/mol